**Bonds broken and formed (calculated, isolated molecules, 298.15 K, bond dissociation enthalpies in kJ/mol, machine-learned potential, ±2 kJ/mol)**

CC=NCNC(C)=O + F (hydrogen fluoride) -> CC(=O)NCF + CC=N
Broken: C-N in CC=NCNC(C)=O 294.7, F-H in F (hydrogen fluoride) 570.3
Formed: C-F in CC(=O)NCF 457.3, N-H in CC=N 372.9
ΔH = 865.0 - 830.2 = 34.8 kJ/mol